Bonds broken and formed (computed, isolated molecules, 298.15 K, bond dissociation enthalpies in kJ/mol, ±2 kJ/mol)

Cc1ccc(Cl)o1 + Cl (hydrogen chloride) → Clc1ccc(Cl)o1 + C (methane); broken C-C in Cc1ccc(Cl)o1 476.3, Cl-H in Cl (hydrogen chloride) 431.1; formed C-Cl in Clc1ccc(Cl)o1 422.9, C-H in C (methane) 438.0; ΔH 907.4 - 860.9 = 46.5 kJ/mol

Cc1ccc(N(C)C)o1 + BrBr (bromine) → CN(C)c1ccc(Br)o1 + CBr (bromomethane); broken C-C in Cc1ccc(N(C)C)o1 472.5, Br-Br in BrBr (bromine) 192.5; formed C-Br in CN(C)c1ccc(Br)o1 361.7, C-Br in CBr (bromomethane) 293.5; ΔH 665.0 - 655.2 = 9.8 kJ/mol